Calculated enthalpies of isomers (gas phase, 298.15 K)

**C8H14O2 (±1.9 kJ/mol)**

| isomer | relative enthalpy (kJ/mol) |
| --- | --- |
| CO[C@@H]1C[C@@H](C2CC2)CO1 | 77 |
| COC[C@@H](O)/C=C/C1CC1 | 134 |
| CC(=O)/C=C/OCC(C)C | 0 |
| CC(C)/C=C/[C@@H](C=O)CO | 19 |
| COCC[C@@H](C=O)C1CC1 | 100 |

**C13H16O3S (±1.1 kJ/mol)**

| isomer | relative enthalpy (kJ/mol) |
| --- | --- |
| C=CO[C@@H](/C=C/S(C)(=O)=O)Cc1ccccc1 | 0 |
| C=CO[C@@H](/C=C\S(C)(=O)=O)Cc1ccccc1 | 8 |

**C8H14N2OS (±0.9 kJ/mol)**

| isomer | relative enthalpy (kJ/mol) |
| --- | --- |
| O=C[C@@H]1NCC[C@@H]2CSCN[C@@H]21 | 22 |
| O=C[C@@H]1NCC[C@@H]2CSCN[C@H]21 | 0 |
| O=C[C@@H]1NCC[C@H]2CSCN[C@H]21 | 11 |
| O=C[C@@H]1NCC[C@H]2CSCN[C@@H]21 | 11 |

**C11H11ClO (±1 kJ/mol)**

| isomer | relative enthalpy (kJ/mol) |
| --- | --- |
| C=C(/C=C\c1ccc(Cl)cc1)CO | 22 |
| C=C(/C=C/c1ccc(Cl)cc1)CO | 0 |